Vibrations, computed (isolated molecules, harmonic):

FC(F)(F)[C@@H]1CCN(C2CC2)C1, C8H12F3N:

Frequencies (harmonic, cm-1): 38, 72, 80, 129, 177, 204, 250, 293, 330, 395, 423, 484, 513, 558, 591, 656, 670, 768, 793, 839, 859, 891, 933, 962, 963, 999, 1033, 1050, 1071, 1074, 1078, 1108, 1136, 1158, 1194, 1203, 1209, 1216, 1227, 1243, 1260, 1280, 1305, 1314, 1332, 1367, 1395, 1415, 1435, 1461, 1500, 1513, 1514, 1529, 2946, 2958, 3059, 3085, 3101, 3105, 3115, 3139, 3150, 3155, 3240, 3252
Zero-point energy: 519.1 kJ/mol
Entropy at 298.15 K (vibrations below 60 cm^-1 counted as 60): 435.1 J/(mol K)
Rotational constants (GHz): 2.275, 0.481, 0.443

FC(F)(F)[C@@H]1CCN(Cl)C1, C5H7ClF3N:

Frequencies (harmonic, cm-1): 48, 78, 137, 175, 253, 324, 375, 397, 428, 521, 577, 601, 634, 670, 720, 812, 860, 944, 953, 961, 1007, 1044, 1088, 1124, 1165, 1211, 1226, 1244, 1265, 1301, 1317, 1330, 1351, 1368, 1425, 1486, 1495, 1508, 3060, 3070, 3092, 3112, 3142, 3155, 3165
Zero-point energy: 330.3 kJ/mol
Entropy at 298.15 K (vibrations below 60 cm^-1 counted as 60): 397.3 J/(mol K)
Rotational constants (GHz): 2.434, 0.657, 0.628

FC(F)(F)[C@@H]1CCN(S)C1, C5H8F3NS:

Frequencies (harmonic, cm-1): 42, 76, 126, 206, 252, 271, 317, 337, 375, 418, 476, 529, 588, 643, 669, 757, 831, 894, 959, 978, 997, 1034, 1060, 1075, 1111, 1159, 1178, 1212, 1224, 1256, 1268, 1304, 1315, 1332, 1366, 1380, 1432, 1500, 1510, 1525, 2543, 2968, 2977, 3088, 3106, 3125, 3134, 3143
Zero-point energy: 353.3 kJ/mol
Entropy at 298.15 K (vibrations below 60 cm^-1 counted as 60): 406.0 J/(mol K)
Rotational constants (GHz): 2.551, 0.622, 0.569

FC(F)(F)N1CCCC1, C5H8F3N:

Frequencies (harmonic, cm-1): 40, 86, 124, 206, 264, 380, 434, 457, 603, 610, 648, 709, 771, 874, 879, 920, 988, 988, 1028, 1083, 1132, 1146, 1173, 1238, 1240, 1256, 1261, 1300, 1333, 1336, 1375, 1377, 1404, 1497, 1516, 1522, 1540, 3003, 3005, 3077, 3087, 3117, 3130, 3134, 3143
Zero-point energy: 355.5 kJ/mol
Entropy at 298.15 K (vibrations below 60 cm^-1 counted as 60): 377.1 J/(mol K)
Rotational constants (GHz): 3.144, 1.204, 1.060